Geometry (computed, gas phase, Å, at the energy minimum)

**CN[C@H]1NCN[C@@H](O)[C@H]1C(=O)OC, C7H15N3O3**

28
CN[C@H]1NCN[C@@H](O)[C@H]1C(=O)OC
H -2.5535 0.0576 0.6573
H -2.9539 -1.2945 1.7203
H 0.6151 2.3955 2.3252
C 2.5396 0.4893 -2.6248
H -0.4239 3.3015 1.2294
C 0.0966 -0.0062 1.2081
N -0.0757 1.3248 0.6775
H 3.3494 -0.2315 -2.6916
N -1.0581 -0.4970 1.9684
O -1.2796 -0.2283 -1.5189
N -1.7708 -1.8445 0.1013
H -0.4942 -2.1344 -1.4865
H -0.5556 0.1006 -2.0624
H 2.1772 0.7543 -3.6113
C -2.1652 -0.8575 1.1124
H -0.8318 1.3289 0.0057
O 1.4174 -0.0892 -1.9438
H -2.5755 -2.1311 -0.4415
C -0.7608 -1.3395 -0.7858
O 2.7503 -0.3265 -0.1574
C 1.6646 -0.4357 -0.6618
C 0.4607 -0.9783 0.0662
H 0.9408 0.0294 1.8984
H -0.7775 -1.3090 2.5050
C -0.2802 2.3345 1.7064
H -1.1318 2.1251 2.3584
H 0.7930 -1.9068 0.5337
H 2.8835 1.3686 -2.0877

Rotational constants (GHz): 1.141, 0.664, 0.540

**C[C@H](Cc1ccncc1)OC(=O)Cc1cccs1, C14H15NO2S**

33
C[C@H](Cc1ccncc1)OC(=O)Cc1cccs1
H -1.2497 -4.4924 -1.0392
C -0.0688 -1.3260 -1.2743
C -0.7224 -3.5845 -0.7756
C 0.6226 0.9432 2.7224
H 3.8119 -0.1129 2.7373
O 0.6009 2.8710 -1.3297
C 1.0448 1.8502 1.7913
H -1.3087 -2.5402 -2.5538
C 0.2198 2.8582 1.0493
O -0.9170 1.4520 -0.4565
C -0.0940 -0.1047 -2.1482
H -1.1166 1.7373 -2.4824
H 1.5350 -0.6838 3.9183
H -0.4025 0.8828 3.0560
C 0.6291 -1.3457 -0.0698
H -0.7445 2.9501 1.5454
C 0.0045 2.4232 -0.3839
H -3.2882 1.1289 -1.4910
N -0.0616 -3.6062 0.3846
C -2.5722 0.3432 -1.7219
H -2.8322 -0.0910 -2.6868
S 2.7241 1.6587 1.4632
H 0.7071 3.8301 1.0248
C -0.7556 -2.4859 -1.6252
H 1.1947 -0.4848 0.2604
H 1.1382 -2.5177 1.6522
C 2.8606 0.3659 2.5788
H 0.8709 0.4013 -2.1194
C 1.6660 0.0918 3.1799
C -1.1741 0.9120 -1.7740
H -2.6457 -0.4322 -0.9618
C 0.5999 -2.4932 0.7134
H -0.2764 -0.3987 -3.1837

Rotational constants (GHz): 0.506, 0.342, 0.235

**CP(C)C(=N)CCC#N, C6H11N2P**

20
CP(C)C(=N)CCC#N
H 0.5513 -2.3350 1.8823
H -0.3814 -0.8237 1.7870
H 1.6692 1.3502 -1.5673
P 0.4917 -1.5725 -0.4013
H -1.3760 -2.4998 -1.6575
C 1.1284 1.1878 -0.6340
N -1.0116 0.5362 -1.4724
H -1.6653 -0.2314 -1.6127
H 1.2987 3.2826 -0.0971
H 1.3903 -0.7973 1.7369
C 0.5293 2.5156 -0.1689
C 0.0543 0.1471 -0.8894
H 1.8525 0.8248 0.0952
C -1.1326 -2.3934 -0.6008
C 0.5035 -1.3464 1.4264
H -0.2261 2.8417 -0.8807
H -1.0580 -3.3956 -0.1804
N -0.5808 2.2004 2.1824
C -0.1034 2.3659 1.1425
H -1.9340 -1.8574 -0.0904

Rotational constants (GHz): 2.105, 0.914, 0.805

**O=C(CCSc1nnco1)[C@H]1CCCC[C@H]2CSC[C@H]21, C14H20N2O2S2**

40
O=C(CCSc1nnco1)[C@H]1CCCC[C@H]2CSC[C@H]21
C 0.7571 -0.1214 2.4024
C 3.7688 0.3935 -1.3136
H -2.3733 -2.2572 0.2351
N -4.6412 2.3991 0.8414
N -4.2443 1.1817 0.2578
C 0.2420 -0.5448 -0.0982
C 1.5413 -0.4671 -0.9097
H 1.2594 -0.1526 -1.9181
S 3.9804 -1.3941 -1.5872
H 3.8159 1.0317 1.2561
H 3.2101 -0.6038 1.3195
H 1.8049 -2.4195 -1.8213
C 2.5601 0.5588 -0.3965
C 0.3865 -1.1331 1.3177
C 1.8125 0.9172 2.0131
H 1.3259 1.7707 1.5337
H -3.1803 -1.8561 -2.0977
H 2.3374 -2.3603 -0.1385
C 2.2816 -1.7995 -1.0685
C -2.2353 -1.2857 -0.2479
C 2.9249 0.4251 1.0836
H -2.3382 -0.5252 0.5242
O -0.6571 -1.7934 -1.9453
H -4.3053 -1.2015 -0.8851
H 1.1286 -1.9290 1.2890
H -4.5993 4.3566 0.0210
O -3.9062 2.8117 -1.2028
C -3.3079 -1.1187 -1.3083
C -3.8288 1.4847 -0.9288
C -0.8459 -1.2694 -0.8688
S -3.1979 0.4684 -2.1793
H -0.1526 0.4758 0.0073
H 3.5977 0.8849 -2.2702
H -0.5450 -1.6156 1.6171
H 1.1064 -0.6830 3.2710
H -0.1443 0.4056 2.7231
H 2.1535 1.5653 -0.5416
H 4.6797 0.7929 -0.8721
C -4.4238 3.2992 -0.0451
H 2.2520 1.3080 2.9318

Rotational constants (GHz): 0.502, 0.149, 0.136

**O=C(CCSc1nnco1)[C@H]1CCCC[C@H]2CSC[C@@H]21, C14H20N2O2S2**

40
O=C(CCSc1nnco1)[C@H]1CCCC[C@H]2CSC[C@@H]21
H 1.5286 2.8123 0.7639
H 2.0950 -0.8051 1.1250
C 2.2634 -0.0795 0.3255
H 1.2049 0.6986 2.9097
O -2.1153 0.9957 -0.6669
C 1.9847 2.1862 1.5356
C 0.3266 -3.4931 -4.7634
C -0.2737 0.0969 0.5742
H 2.5790 2.8617 2.1548
C -1.5054 0.9455 2.5834
C -2.8167 -1.3653 -1.9614
H -0.1869 -0.8477 1.1239
S -1.2491 2.0573 4.0023
H -1.4411 -0.0883 2.9267
C 0.9309 0.1701 -0.3821
H -1.0664 -2.0193 -0.8769
H -2.4883 -1.8079 0.1129
H 3.6755 0.8581 1.6322
H -3.2305 -2.3483 -2.1687
O -0.2107 -2.2467 -4.8245
H -3.6220 -0.6428 -1.8494
C -1.5109 0.0105 -0.3020
H 1.0619 2.6782 4.2598
C -0.3990 1.2446 1.5713
H -0.6811 2.1421 1.0120
H 0.2894 3.5927 2.9552
N -1.0104 -3.3655 -3.0893
H 0.7921 -0.5868 -1.1584
N -0.1002 -4.1899 -3.7758
H 2.9591 -0.5554 -0.3667
H -2.4937 1.1163 2.1621
C -1.9356 -1.3782 -0.7302
C 2.9326 1.1716 0.8958
C -1.0351 -2.2515 -3.7465
H 1.0343 -3.7734 -5.5209
H 0.9278 1.1352 -0.8948
S -1.9355 -0.8056 -3.4442
C 0.8563 1.5925 2.3798
H 3.4854 1.6768 0.1013
C 0.3800 2.6076 3.4148

Rotational constants (GHz): 0.577, 0.135, 0.119

**O=C(CCSc1nnco1)[C@H]1CCCC[C@@H]2CSC[C@@H]21, C14H20N2O2S2**

40
O=C(CCSc1nnco1)[C@H]1CCCC[C@@H]2CSC[C@@H]21
H -0.2553 3.4557 -1.2191
C 0.4138 0.1989 -2.3344
H 2.7374 1.1387 0.7722
H 2.4562 0.0017 -1.5777
C 1.0958 -0.0894 0.1072
C 1.4206 -1.8748 -1.7068
H -0.0108 -3.3661 2.0188
H -0.7491 -2.2245 0.9019
H 0.9790 2.1817 -2.9154
C -4.0431 0.6153 2.1921
N -2.1955 -0.1301 1.3953
C 0.6579 -1.3223 2.3091
C 0.0589 2.4308 -1.0155
H -4.9429 1.1528 2.4261
S -0.3482 -2.3179 -1.7969
C 0.1666 1.7090 -2.3564
H 1.2224 1.4428 1.6014
C -0.4031 -2.3546 1.9267
C -2.5900 -0.8999 2.3593
H 1.2375 -1.6661 3.1630
H 1.4755 3.3557 0.3308
H 0.1699 -0.3795 2.5541
H -0.7216 1.9938 -0.3867
O -3.7553 -0.4934 2.9217
C 1.4584 -0.3870 -1.3572
C 1.3996 2.4574 -0.2833
C 1.5820 -1.1046 1.1243
H 0.7685 -0.0716 -3.3342
C 1.6615 1.2503 0.6191
H 0.0100 -0.0461 0.2075
H -0.7420 1.8821 -2.9391
H -1.5081 -0.5676 -2.9908
S -1.8584 -2.3276 3.0034
C -0.8723 -0.5994 -2.1086
H 2.1943 2.5345 -1.0295
O 2.6469 -1.6785 1.0395
H 1.9137 -2.5077 -0.9774
H -1.4416 -0.2324 -1.2540
H 1.8816 -2.0382 -2.6798
N -3.1708 0.8777 1.2896

Rotational constants (GHz): 0.386, 0.229, 0.203